Electron affinities of radicals, computed (isolated molecules, 298.15 K, from a machine-learned potential, ±2 kJ/mol)

| radical | anion | electron affinity (kJ/mol) |
| --- | --- | --- |
| [CH2]C(=O)Nc1cnc(F)nc1 | [CH2-]C(=O)Nc1cnc(F)nc1 | 229 |
| CC(=O)[N]c1cnc(F)nc1 | CC(=O)[N-]c1cnc(F)nc1 | 321 |